Isomers of C7H7NS (calculated, isolated molecules, 298.15 K, ±0.008 eV)

isomer: ΔH relative to the lowest isomer listed (eV)
C=C/C=N/c1cccs1: 0.000
C=C/C=N\c1cccs1: 0.134